Computed enthalpies of isomers (gas phase, 298.15 K)

C12H24N4O (±3 kJ/mol)

{"isomer": "O=C(NC1CCNCC1)N[C@@H]1CCCCNC1", "relative_enthalpy_kj_per_mol": 0}
{"isomer": "NC[C@@]12CCN[C@@H]1O[C@@H]1CCCC[C@H]1[C@@H]2NN", "relative_enthalpy_kj_per_mol": 130}
{"isomer": "NN[C@@]1(CCC(=O)NC2CCCCC2)CCN1", "relative_enthalpy_kj_per_mol": 139}
{"isomer": "C[C@@H]([C@@H]1CCCO1)N(N)[C@@H]1CC[C@@H]2NCN[C@@H]21", "relative_enthalpy_kj_per_mol": 196}

C10H16N6O4 (±1.3 kJ/mol)

{"isomer": "N[C@@H](C(=O)O)N1CC[C@H](Cc2nnon2)[C@@H](/C=N/O)C1", "relative_enthalpy_kj_per_mol": 0}
{"isomer": "N[C@@H](C(=O)O)N1CC[C@@H](Cc2nnon2)[C@H](/C=N\\O)C1", "relative_enthalpy_kj_per_mol": 1}
{"isomer": "N[C@@H](C(=O)O)N1CC[C@@H](Cc2nnon2)[C@@H](/C=N/O)C1", "relative_enthalpy_kj_per_mol": 4}
{"isomer": "N[C@@H](C(=O)O)N1CC[C@@H](Cc2nnon2)[C@@H](/C=N\\O)C1", "relative_enthalpy_kj_per_mol": 16}

C10H18O3 (±1 kJ/mol)

{"isomer": "CCO[C@@H]1CCC[C@H](C(=O)O)CC1", "relative_enthalpy_kj_per_mol": 0}
{"isomer": "CCO[C@@H]1CCC[C@@H](C(=O)O)CC1", "relative_enthalpy_kj_per_mol": 0}

C9H6N2O4 (±3 kJ/mol)

{"isomer": "O=C(O)c1cc2cccc([N+](=O)[O-])c2[nH]1", "relative_enthalpy_kj_per_mol": 0}
{"isomer": "O=C(O)c1c[nH]c2cc([N+](=O)[O-])ccc12", "relative_enthalpy_kj_per_mol": 3}
{"isomer": "O=C(O)c1ccc2c([N+](=O)[O-])c[nH]c2c1", "relative_enthalpy_kj_per_mol": 14}
{"isomer": "N#Cc1cccc(C(=O)OC[N+](=O)[O-])c1", "relative_enthalpy_kj_per_mol": 104}
{"isomer": "CC(=O)Oc1cc(C#N)cc([N+](=O)[O-])c1", "relative_enthalpy_kj_per_mol": 110}
{"isomer": "N#CCOC(=O)c1cccc([N+](=O)[O-])c1", "relative_enthalpy_kj_per_mol": 123}

C3H9BN2O3 (±0.8 kJ/mol)

{"isomer": "NCC/C(=N\\O)B(O)O", "relative_enthalpy_kj_per_mol": 0}
{"isomer": "NCC/C(=N/O)B(O)O", "relative_enthalpy_kj_per_mol": 5}

C8H10F4O (±1 kJ/mol)

{"isomer": "C=C[C@@H](CF)OC/C=C/C(F)(F)F", "relative_enthalpy_kj_per_mol": 0}
{"isomer": "C=C[C@@H](CF)OC/C=C\\C(F)(F)F", "relative_enthalpy_kj_per_mol": 15}